Calculated bonds broken and formed (isolated molecules, 298.15 K, bond dissociation enthalpies in kcal/mol, machine-learned potential, ±0.6 kcal/mol)

C1=CC(c2ccccc2)CCC1 + chlorine (ClCl) -> hydrogen chloride (Cl) + ClC1CC=CC(c2ccccc2)C1: ΔH -31.9 kcal/mol
  broken: H-C in C1=CC(c2ccccc2)CCC1 98.8, Cl-Cl in chlorine (ClCl) 57.8
  formed: H-Cl in hydrogen chloride (Cl) 103.0, C-Cl in ClC1CC=CC(c2ccccc2)C1 85.5

C1=CC(c2ccncc2)CCC1 + hydrogen chloride (Cl) -> Clc1cc(C2C=CCCC2)ccn1 + hydrogen ([H][H]): ΔH 12.9 kcal/mol
  broken: C-H in C1=CC(c2ccncc2)CCC1 107.1, Cl-H in hydrogen chloride (Cl) 103.0
  formed: C-Cl in Clc1cc(C2C=CCCC2)ccn1 93.1, H-H in hydrogen ([H][H]) 104.1

C1=CCC(C2CC2)CC1 + ammonia (N) -> aminocyclopropane (NC1CC1) + cyclohexene (C1=CCCCC1): ΔH 11.0 kcal/mol
  broken: C-C in C1=CCC(C2CC2)CC1 98.2, N-H in ammonia (N) 107.2
  formed: C-N in aminocyclopropane (NC1CC1) 95.6, C-H in cyclohexene (C1=CCCCC1) 98.8